# Reaction enthalpies from bond strengths (computed, isolated molecules, 298.15 K, bond dissociation enthalpies in kcal/mol, ±0.6 kcal/mol)

C(=CC1CC1)c1ccco1 + OO -> OC1CC1 + OC=Cc1ccco1
Broken: C-C in C(=CC1CC1)c1ccco1 112.0, O-O in OO 50.1
Formed: C-O in OC1CC1 102.7, C-O in OC=Cc1ccco1 113.7
ΔH = 162.1 - 216.4 = -54.3 kcal/mol

C(=Cc1cccs1)Cc1ccccc1 + O -> OC=Cc1cccs1 + Cc1ccccc1
Broken: C-C in C(=Cc1cccs1)Cc1ccccc1 89.9, O-H in O 118.6
Formed: C-O in OC=Cc1cccs1 109.9, C-H in Cc1ccccc1 89.5
ΔH = 208.5 - 199.4 = 9.1 kcal/mol